## Tautomeric equilibria (calculated, gas phase, 298.15 K, ±0.4 kcal/mol)

| tautomer A | tautomer B | ΔH (A to B) (kcal/mol) | ΔG (A to B) (kcal/mol) |
| --- | --- | --- | --- |
| C=CC(O)=C1CO1 | C=CC(=O)C1CO1 | -18.2 | -18.1 |
| CC=CC(O)=C1CO1 | C=CCC(=O)C1CO1 | -15.1 | -14.7 |
| CC=CC(=O)C1CO1 | C=CCC(=O)C1CO1 | 4.6 | 4.8 |
| C=CCC(O)=C1CO1 | C=CCC(=O)C1CO1 | -20.8 | -20.3 |
| C=CC=C(O)C1CO1 | C=CCC(=O)C1CO1 | -2.5 | -3.1 |
| C=C(O)N=C(O)C1CO1 | CC(=O)NC(=O)C1CO1 | -33.0 | -33.1 |
| CC(=O)NC(O)=C1CO1 | CC(=O)NC(=O)C1CO1 | -32.0 | -31.1 |
| C=C(O)NC(O)=C1CO1 | CC(=O)NC(=O)C1CO1 | -58.3 | -57.7 |
| CC(=O)N=C(O)C1CO1 | CC(=O)NC(=O)C1CO1 | -10.6 | -10.8 |
| C=C(O)OC(O)=C1CO1 | CC(=O)OC(=O)C1CO1 | -55.3 | -55.6 |
| CC(=O)OC(O)=C1CO1 | CC(=O)OC(=O)C1CO1 | -29.3 | -29.2 |
| C=C(O)OC(=O)C1CO1 | CC(=O)OC(=O)C1CO1 | -18.8 | -19.7 |
| CC(C)=C(O)C1CO1 | CC(C)C(=O)C1CO1 | -7.6 | -7.5 |
| CC(C)C(O)=C1CO1 | CC(C)C(=O)C1CO1 | -21.0 | -20.7 |
| CC=C(O)C1CO1 | CCC(=O)C1CO1 | -7.8 | -8.1 |
| CCC(O)=C1CO1 | CCC(=O)C1CO1 | -23.5 | -23.1 |
| CN(C)C(O)=C1CO1 | CN(C)C(=O)C1CO1 | -35.6 | -36.4 |
| COc1ccc(C(O)=C2CO2)cc1 | COc1ccc(C(=O)C2CO2)cc1 | -19.4 | -19.2 |
| CS(=O)(=O)C(O)=C1CO1 | CS(=O)(=O)C(=O)C1CO1 | -13.9 | -14.4 |
| CSC(O)=C1CO1 | CSC(=O)C1CO1 | -30.2 | -29.4 |
| C[Si](C)(C)C(O)=C1CO1 | C[Si](C)(C)C(=O)C1CO1 | -17.3 | -16.8 |
| C=C1C=CC(C(=O)C2CO2)C=C1 | Cc1ccc(C(=O)C2CO2)cc1 | -30.0 | -30.6 |
| C=c1ccc(=C(O)C2CO2)cc1 | Cc1ccc(C(=O)C2CO2)cc1 | -24.9 | -26.0 |
| C=C1C=CC(C(O)=C2CO2)C=C1 | Cc1ccc(C(=O)C2CO2)cc1 | -51.0 | -51.2 |
| Cc1ccc(C(O)=C2CO2)cc1 | Cc1ccc(C(=O)C2CO2)cc1 | -19.5 | -19.1 |